## Calculated bond dissociation enthalpies of CS(=O)(=O)CSCC1CC1 (gas phase, 298.15 K, ±0.5 kcal/mol)

{"bond": "C-H", "radicals_formed": "CS(=O)(=O)CSCC1[CH]C1 + hydrogen atom ([H])", "bond_dissociation_enthalpy_kcal_per_mol": 109.1}
{"bond": "C-H", "radicals_formed": "CS(=O)(=O)CSC[C]1CC1 + hydrogen atom ([H])", "bond_dissociation_enthalpy_kcal_per_mol": 107.4}
{"bond": "C-H", "radicals_formed": "[CH2]S(=O)(=O)CSCC1CC1 + hydrogen atom ([H])", "bond_dissociation_enthalpy_kcal_per_mol": 104.9}
{"bond": "C-C", "radicals_formed": "[CH2]SCS(C)(=O)=O + [CH]1CC1", "bond_dissociation_enthalpy_kcal_per_mol": 94.9}
{"bond": "C-H", "radicals_formed": "CS(=O)(=O)CS[CH]C1CC1 + hydrogen atom ([H])", "bond_dissociation_enthalpy_kcal_per_mol": 94.5}
{"bond": "C-H", "radicals_formed": "CS(=O)(=O)[CH]SCC1CC1 + hydrogen atom ([H])", "bond_dissociation_enthalpy_kcal_per_mol": 94.3}
{"bond": "C-S", "radicals_formed": "[CH2]S(C)(=O)=O + [S]CC1CC1", "bond_dissociation_enthalpy_kcal_per_mol": 78.6}
{"bond": "C-S", "radicals_formed": "CS(=O)(=O)C[S] + [CH2]C1CC1", "bond_dissociation_enthalpy_kcal_per_mol": 75.5}
{"bond": "C-S", "radicals_formed": "methyl radical ([CH3]) + O=[S](=O)CSCC1CC1", "bond_dissociation_enthalpy_kcal_per_mol": 72.2}
{"bond": "C-S", "radicals_formed": "C[S](=O)=O + [CH2]SCC1CC1", "bond_dissociation_enthalpy_kcal_per_mol": 66.4}